Calculated forces (±0.009 eV/Å), one bond to hydrogen stretched or pressed. Atoms in the order of the SMILES, hydrogens last

| molecule | bond | relaxed length (Å) | length (Å) | force on H, away from its neighbour (eV/Å) | energy above the relaxed shape (eV) |
| --- | --- | --- | --- | --- | --- |
| C=CO[C@@H](/C=C\COC)C(=C)C | C1–H14 | 1.08 | 1.29 | -4.34 | 0.57 |
| CC(C)/C=C/CN | C6–H18 | 1.10 | 1.32 | -3.62 | 0.49 |
| C=C/C=C(\O)CCO | O8–H18 | 0.96 | 1.25 | -5.86 | 1.17 |
| C#CC[C@@H](CO)CC(=O)O | C3–H12 | 1.09 | 1.32 | -3.85 | 0.52 |
| CO[C@@](O)(COC(C)=O)[Si](C)(C)C | C12–H26 | 1.09 | 1.31 | -3.99 | 0.53 |
| NCc1ccnc(CC(=O)O)n1 | C8–H19 | 1.08 | 1.30 | -4.14 | 0.55 |